# Calculated bond strengths of Clc1ccc(-c2ccccc2)cc1 ((4-chlorophenyl)benzene) (gas phase, 298.15 K, machine-learned potential, ±0.6 kcal/mol)

bond	radicals formed	bond dissociation enthalpy (kcal/mol)
C-C	Clc1cc[c]cc1 + [c]1ccccc1 (phenyl radical)	118.6
C-H	Clc1[c]cc(-c2ccccc2)cc1 + [H] (hydrogen atom)	114.4
C-H	Clc1ccc(-c2cc[c]cc2)cc1 + [H] (hydrogen atom)	113.0
C-H	Clc1c[c]c(-c2ccccc2)cc1 + [H] (hydrogen atom)	112.7
C-H	Clc1ccc(-c2c[c]ccc2)cc1 + [H] (hydrogen atom)	112.7
C-H	Clc1ccc(-c2[c]cccc2)cc1 + [H] (hydrogen atom)	112.5
C-Cl	[Cl] (chlorine atom) + [c]1ccc(-c2ccccc2)cc1	97.2